**Reaction enthalpies from bond strengths, calculated (isolated molecules, 298.15 K, bond dissociation enthalpies in kcal/mol, from a machine-learned potential, ±0.5 kcal/mol)**

Clc1ccc(C2CS2)cc1 + ammonia, N → NC1CS1 + chlorobenzene, Clc1ccccc1: ΔH 7.6 kcal/mol
  broken: C-C in Clc1ccc(C2CS2)cc1 104.8, N-H in ammonia, N 107.2
  formed: C-N in NC1CS1 91.0, C-H in chlorobenzene, Clc1ccccc1 113.4

FC(F)(F)OC1CS1 + chlorine, ClCl → FC(F)(F)OC1SC1Cl + hydrogen chloride, Cl: ΔH -26.0 kcal/mol
  broken: C-H in FC(F)(F)OC1CS1 99.6, Cl-Cl in chlorine, ClCl 57.8
  formed: C-Cl in FC(F)(F)OC1SC1Cl 80.4, H-Cl in hydrogen chloride, Cl 103.0

NC(=O)C1CS1 + water, O → O=C(O)C1CS1 + ammonia, N: ΔH 3.2 kcal/mol
  broken: C-N in NC(=O)C1CS1 100.7, O-H in water, O 118.6
  formed: C-O in O=C(O)C1CS1 108.9, N-H in ammonia, N 107.2